Bond dissociation enthalpies (computed, isolated molecules, 298.15 K, some bonds left out, ±0.6 kcal/mol)

FC(F)(F)C1CN(c2ccccc2)CCO1

bond	radicals formed	bond dissociation enthalpy (kcal/mol)
C-F	[F] (fluorine atom) + F[C](F)C1CN(c2ccccc2)CCO1	127.1
C-C	F[C](F)F + [CH]1CN(c2ccccc2)CCO1	95.9
C-N	FC(F)(F)C1C[N]CCO1 + [c]1ccccc1 (phenyl radical)	95.7
C-H	FC(F)(F)[C]1CN(c2ccccc2)CCO1 + [H] (hydrogen atom)	96.7
C-H	FC(F)(F)C1[CH]N(c2ccccc2)CCO1 + [H] (hydrogen atom)	92.3
C-H	FC(F)(F)C1CN(c2[c]cccc2)CCO1 + [H] (hydrogen atom)	111.7
C-H	FC(F)(F)C1CN(c2c[c]ccc2)CCO1 + [H] (hydrogen atom)	112.4
C-H	FC(F)(F)C1CN(c2cc[c]cc2)CCO1 + [H] (hydrogen atom)	113.6
C-H	FC(F)(F)C1CN(c2ccccc2)[CH]CO1 + [H] (hydrogen atom)	93.9
C-H	FC(F)(F)C1CN(c2ccccc2)C[CH]O1 + [H] (hydrogen atom)	98.0

FC(F)(F)N1CCOC(Br)C1

bond	radicals formed	bond dissociation enthalpy (kcal/mol)
C-F	[F] (fluorine atom) + F[C](F)N1CCOC(Br)C1	123.0
C-N	F[C](F)F + BrC1C[N]CCO1	94.3
C-Br	FC(F)(F)N1C[CH]OCC1 + [Br] (bromine atom)	67.6
C-H	FC(F)(F)N1[CH]COC(Br)C1 + [H] (hydrogen atom)	94.0
C-H	FC(F)(F)N1C[CH]OC(Br)C1 + [H] (hydrogen atom)	99.8
C-H	FC(F)(F)N1CCO[C](Br)C1 + [H] (hydrogen atom)	96.1